## Geometry and vibrations, calculated (isolated molecules, Å, at the energy minimum)

### CSC/C=C/c1cccc(C(C)=O)c1, C12H14OS

28
CSC/C=C/c1cccc(C(C)=O)c1 C12H14OS
C 2.5992 0.0564 3.6187
H -3.5420 0.3573 0.1763
H -1.7990 -2.9868 -4.5709
H -2.6854 -3.0271 -3.0297
C -2.1353 -2.3946 -3.7263
O 0.1899 -1.9987 -3.4673
H 0.9490 -0.6103 -1.6206
H 1.9950 0.5589 0.1669
C -0.1531 0.4264 -0.0881
C 1.1092 1.9040 1.4922
C -0.9314 -1.7887 -3.0504
C -1.4407 0.6825 0.4056
C -1.1465 -0.9244 -1.8490
H -2.8146 -1.6152 -4.0712
H 2.6022 -0.3983 4.6061
C -2.4175 -0.6521 -1.3483
C -2.5575 0.1522 -0.2196
H 1.7456 -0.3146 3.0561
S 2.4810 1.8351 3.8626
C 1.0595 0.9659 0.5388
H 3.5230 -0.2020 3.1042
H -1.5684 1.2881 1.2920
C 2.3773 2.3589 2.1259
H 2.4374 3.4465 2.1622
H -3.2964 -1.0634 -1.8233
C -0.0276 -0.3841 -1.2136
H 0.1997 2.3437 1.8847
H 3.2475 1.9845 1.5862

Frequencies (harmonic, cm-1): 15, 41, 55, 72, 90, 128, 152, 173, 177, 210, 255, 270, 291, 353, 370, 417, 436, 497, 516, 593, 625, 627, 696, 708, 735, 757, 803, 839, 868, 910, 931, 944, 979, 984, 989, 1000, 1006, 1015, 1048, 1085, 1100, 1122, 1186, 1192, 1219, 1253, 1297, 1318, 1326, 1344, 1355, 1359, 1393, 1460, 1470, 1475, 1478, 1488, 1492, 1523, 1630, 1646, 1700, 1745, 3042, 3046, 3050, 3107, 3118, 3130, 3139, 3148, 3164, 3166, 3185, 3191, 3198, 3210
Zero-point energy: 599 kJ/mol
Entropy at 298.15 K (vibrations below 60 cm^-1 counted as 60): 514.1 J/(mol K)
Rotational constants (GHz): 1.509, 0.220, 0.205

### CSC/C=C\c1cccc(C(C)=O)c1, C12H14OS

28
CSC/C=C\c1cccc(C(C)=O)c1 C12H14OS
C -0.8590 -0.0231 0.2437
H -0.7726 -2.4753 -1.3248
H 0.6965 3.3587 -1.6022
H -0.3222 -0.2703 -0.6621
C 0.5140 2.4904 -0.9814
C -1.3001 -1.0345 1.0942
C -1.1289 1.3197 0.5252
C -2.0341 -0.7105 2.2366
H 4.0015 0.1620 -1.9578
H 0.7321 -2.3216 -0.4408
C -2.3303 0.6161 2.5114
S 1.6445 0.4527 -2.3800
H -2.1208 2.6559 1.8785
H -2.9080 0.8713 3.3882
C -0.6639 2.4100 -0.3466
C 1.6316 1.5028 -0.8983
C -0.2388 -2.8176 -0.4385
C 3.1347 -0.4924 -2.0232
H -2.3665 -1.5096 2.8830
H 3.2780 -1.1908 -2.8438
H 1.5387 0.8714 -0.0147
H -0.1043 -3.8933 -0.4811
H 2.5861 2.0286 -0.8564
H -1.3456 3.2463 -0.4528
O -1.3907 -3.3419 1.5704
C -1.0112 -2.4741 0.8100
H 3.0263 -1.0529 -1.0959
C -1.8870 1.6221 1.6591

Frequencies (harmonic, cm-1): 24, 45, 48, 79, 107, 121, 159, 165, 178, 198, 244, 264, 353, 366, 416, 431, 459, 478, 528, 600, 616, 670, 702, 708, 734, 748, 806, 830, 900, 918, 951, 958, 969, 975, 990, 996, 1008, 1016, 1038, 1045, 1104, 1112, 1171, 1184, 1214, 1264, 1270, 1294, 1330, 1352, 1358, 1395, 1438, 1460, 1471, 1474, 1486, 1489, 1493, 1522, 1624, 1651, 1690, 1746, 3038, 3042, 3046, 3096, 3115, 3123, 3146, 3151, 3166, 3175, 3176, 3186, 3198, 3214
Zero-point energy: 600 kJ/mol
Entropy at 298.15 K (vibrations below 60 cm^-1 counted as 60): 508.8 J/(mol K)
Rotational constants (GHz): 0.778, 0.441, 0.295

### CC(=O)C/C=C/[C@@H]1C[C@@H]1P(C)C, C10H17OP

29
CC(=O)C/C=C/[C@@H]1C[C@@H]1P(C)C C10H17OP
H 1.6240 3.1619 2.3837
H 1.4705 1.9328 3.6392
O -1.3930 -3.8362 -1.6778
H -1.1526 2.5250 0.7856
H 1.3644 2.5758 -1.0189
H -1.6685 -0.6795 -2.2749
C 0.9813 2.3723 2.7705
C 0.0237 -2.0868 -2.4696
P 0.7512 1.0848 1.4819
C -0.5478 0.0747 2.2976
H -0.1460 -3.8346 0.5358
C -0.5565 1.4869 -1.0693
C 0.3017 2.7019 -0.8627
C -0.3035 2.0199 0.3357
H 0.6092 -2.2490 0.1908
H -0.3000 -2.4050 -3.4591
H -1.5572 1.6570 -1.4432
H 0.0305 2.8078 3.0819
H -0.1163 -0.4684 3.1380
C 0.0617 0.2205 -1.5020
H -0.9396 -0.6527 1.5867
H -1.3712 0.6923 2.6602
C 0.3843 -3.2408 -0.2020
H -0.0941 3.6634 -1.1517
C -0.6032 -0.7749 -2.0928
H 1.1102 -1.9945 -2.4514
H 1.3370 -3.7199 -0.4344
H 1.1240 0.1063 -1.3087
C -0.4240 -3.1409 -1.4692

Frequencies (harmonic, cm-1): 14, 44, 56, 65, 80, 129, 152, 179, 194, 201, 209, 239, 258, 284, 332, 372, 415, 439, 494, 534, 609, 662, 698, 729, 789, 822, 838, 851, 861, 883, 907, 917, 936, 965, 966, 992, 1008, 1042, 1064, 1071, 1094, 1124, 1154, 1200, 1226, 1263, 1285, 1310, 1314, 1315, 1331, 1332, 1392, 1417, 1465, 1468, 1472, 1477, 1479, 1482, 1488, 1491, 1712, 1774, 3022, 3025, 3039, 3054, 3109, 3110, 3112, 3116, 3118, 3123, 3127, 3135, 3141, 3152, 3161, 3166, 3230
Zero-point energy: 648 kJ/mol
Entropy at 298.15 K (vibrations below 60 cm^-1 counted as 60): 517.2 J/(mol K)
Rotational constants (GHz): 1.293, 0.414, 0.342

### CC(=O)C/C=C/[C@@H]1C[C@H]1P(C)C, C10H17OP

29
CC(=O)C/C=C/[C@@H]1C[C@H]1P(C)C C10H17OP
C -0.4778 -1.4994 -0.7355
C -1.0272 -1.3266 0.6563
H -0.8786 -2.7980 -4.2383
H -0.1962 2.9187 1.8781
C 0.4220 2.0212 1.9968
C -0.5760 -0.2143 1.5244
H 0.3329 1.7338 3.0469
H 3.3924 3.7972 2.3560
C -0.0471 0.9305 1.0925
H -2.6361 -0.5552 -3.6592
O 2.4670 2.0757 0.7571
H 0.3822 -1.8085 -3.4754
C -0.0990 -2.4717 0.3572
H -2.0646 -1.6147 0.7847
C -0.3712 -2.5779 -3.2994
H -2.6745 0.1268 -2.0325
H -0.5194 -3.4667 0.3189
H 0.1235 -3.4874 -2.9610
H 0.0744 1.1017 0.0303
C -2.0561 -0.4147 -2.7476
H 0.3040 -0.8060 -1.0272
P -1.6039 -2.0507 -2.0442
H -1.1731 0.1839 -2.9782
H 0.9085 -2.4020 0.7396
C 1.8504 2.4586 1.7256
C 2.4504 3.4091 2.7298
H 1.7623 4.2268 2.9428
H -0.6915 -0.3696 2.5939
H 2.6225 2.8791 3.6676

Frequencies (harmonic, cm-1): 24, 34, 43, 58, 74, 109, 136, 149, 193, 200, 210, 243, 250, 288, 336, 353, 383, 427, 468, 559, 620, 685, 720, 728, 775, 798, 824, 860, 864, 873, 896, 927, 951, 966, 967, 989, 1008, 1037, 1064, 1098, 1113, 1125, 1152, 1185, 1218, 1228, 1269, 1309, 1314, 1329, 1332, 1374, 1399, 1419, 1452, 1465, 1468, 1475, 1477, 1480, 1487, 1491, 1725, 1776, 3009, 3022, 3025, 3044, 3070, 3110, 3112, 3114, 3123, 3125, 3126, 3129, 3135, 3137, 3164, 3178, 3230
Zero-point energy: 647 kJ/mol
Entropy at 298.15 K (vibrations below 60 cm^-1 counted as 60): 524.3 J/(mol K)
Rotational constants (GHz): 1.596, 0.300, 0.287

### CC(=O)C/C=C\[C@@H]1C[C@@H]1P(C)C, C10H17OP

29
CC(=O)C/C=C\[C@@H]1C[C@@H]1P(C)C C10H17OP
H -3.9449 -1.8612 0.2265
C 1.0496 1.9104 -1.2559
C 3.0786 1.4045 0.0522
C -3.3520 -1.5992 1.1019
O 3.7946 2.3086 0.4194
C -1.3522 -0.9512 -1.9286
H -2.1456 -0.2923 -2.2545
H 3.2539 -0.6459 0.5886
H 1.6613 0.0287 0.8984
H 3.0619 2.0459 -1.9694
H 0.7944 -0.8136 -1.4830
C 2.7289 0.2422 0.9455
C -0.1413 -0.2975 -1.3221
H 2.4860 0.3841 -1.7412
H -1.2032 -1.8298 -2.5375
C -1.2013 -0.1789 2.1978
H 0.9517 2.9854 -1.1690
H 3.0316 0.4524 1.9666
C 2.4608 1.3959 -1.3369
H -4.0357 -1.3018 1.8964
P -2.2474 -0.1917 0.6887
H -2.7909 -2.4769 1.4271
H -0.7707 -1.1605 2.4040
H -0.7592 -2.0265 -0.0957
H -1.8036 0.1291 3.0521
C -0.0662 1.1720 -1.2422
C -1.1255 -1.0661 -0.4455
H -1.0160 1.6878 -1.1584
H -0.3978 0.5464 2.0746

Frequencies (harmonic, cm-1): 24, 41, 48, 57, 104, 141, 145, 184, 194, 202, 221, 222, 261, 296, 344, 382, 413, 512, 528, 572, 613, 660, 697, 729, 754, 821, 826, 836, 857, 878, 905, 914, 931, 956, 965, 992, 1001, 1034, 1047, 1071, 1082, 1125, 1154, 1198, 1217, 1264, 1289, 1298, 1314, 1316, 1331, 1352, 1392, 1456, 1466, 1467, 1472, 1477, 1480, 1486, 1489, 1490, 1699, 1775, 3022, 3024, 3040, 3064, 3110, 3111, 3112, 3113, 3123, 3125, 3127, 3136, 3155, 3162, 3174, 3180, 3231
Zero-point energy: 649 kJ/mol
Entropy at 298.15 K (vibrations below 60 cm^-1 counted as 60): 512.9 J/(mol K)
Rotational constants (GHz): 1.422, 0.406, 0.355

### C#CCC(=O)Nc1cccc(S)c1, C10H9NOS

22
C#CCC(=O)Nc1cccc(S)c1 C10H9NOS
O -1.6435 1.1187 -1.5209
H 0.9614 -0.9806 1.9165
C -3.0513 0.7084 1.8148
H -3.0502 0.0406 3.9816
N -0.7560 0.1971 0.3771
S 2.9334 -0.2107 -3.2903
C -3.0145 1.1215 0.4173
C 2.6061 -1.2497 0.5635
C 0.5238 -0.2058 -0.0414
H 4.0837 -1.3841 -0.9918
C -3.0368 0.3486 2.9654
C 1.3325 -0.8291 0.9114
H 1.8669 0.4141 -3.7978
H -3.1653 2.1976 0.3363
C 2.2772 -0.4336 -1.6699
H -0.9852 0.0086 1.3404
H -3.8228 0.6488 -0.1396
C 3.0889 -1.0564 -0.7246
C 0.9918 -0.0060 -1.3383
H 3.2296 -1.7328 1.3022
H 0.3570 0.4743 -2.0634
C -1.7266 0.8104 -0.3484

Frequencies (harmonic, cm-1): 23, 59, 75, 90, 136, 139, 184, 252, 263, 313, 315, 369, 421, 443, 508, 527, 554, 588, 645, 649, 669, 679, 696, 729, 786, 884, 908, 919, 946, 948, 956, 982, 1002, 1013, 1113, 1135, 1188, 1234, 1244, 1278, 1311, 1316, 1349, 1455, 1467, 1512, 1581, 1640, 1647, 1754, 2175, 2718, 3070, 3114, 3176, 3190, 3206, 3245, 3458, 3587
Zero-point energy: 430 kJ/mol
Entropy at 298.15 K (vibrations below 60 cm^-1 counted as 60): 472.7 J/(mol K)
Rotational constants (GHz): 1.501, 0.356, 0.288